**Conformers, calculated (isolated molecules, atoms numbered as in the SMILES, hydrogens last, ±0.1 kcal/mol)**

CO[C@@]1(C(F)F)CC[C@@H]1F:

| conformer | shape | energy above the lowest (kcal/mol) |
| --- | --- | --- |
| 1 | C1-O2-C3-C4 -78°; O2-C3-C4-F5 65° | 0.00 |
| 2 | C1-O2-C3-C4 76°; O2-C3-C4-F5 172° | 1.08 |
| 3 | C1-O2-C3-C4 -163°; O2-C3-C4-F5 67° | 1.41 |
| 4 | C1-O2-C3-C4 -64°; O2-C3-C4-F5 -176° | 2.47 |
| 5 | C1-O2-C3-C4 59°; O2-C3-C4-F5 -69° | 3.23 |

CO[C@@]1(C(F)F)CC[C@H]1F:

| conformer | shape | energy above the lowest (kcal/mol) |
| --- | --- | --- |
| 1 | C1-O2-C3-C4 54°; O2-C3-C4-F5 177° | 0.00 |
| 2 | C1-O2-C3-C4 -174°; O2-C3-C4-F5 -172° | 0.69 |
| 3 | C1-O2-C3-C4 -155°; O2-C3-C4-F5 -168° | 1.01 |
| 4 | C1-O2-C3-C4 62°; O2-C3-C4-F5 179° | 1.16 |
| 5 | C1-O2-C3-C4 -179°; O2-C3-C4-F5 172° | 1.26 |

CO[C@@]1(C(F)F)N[C@@H](N)[C@H]1C(C)=O:

| conformer | shape | energy above the lowest (kcal/mol) |
| --- | --- | --- |
| 1 | C1-O2-C3-C4 -90°; O2-C3-C4-F5 71°; N7-C8-N9-H20 -177°; C8-C10-C11-C12 66° | 0.00 |
| 2 | C1-O2-C3-C4 -63°; O2-C3-C4-F5 -48°; N7-C8-N9-H20 63°; C8-C10-C11-C12 155° | 0.21 |
| 3 | C1-O2-C3-C4 50°; O2-C3-C4-F5 -76°; N7-C8-N9-H20 74°; C8-C10-C11-C12 -144°; hydrogen bond N9-H···O13 2.25 Å | 1.88 |
| 4 | C1-O2-C3-C4 71°; O2-C3-C4-F5 175°; N7-C8-N9-H20 51°; C8-C10-C11-C12 -133°; hydrogen bond N9-H···O13 2.19 Å | 1.92 |
| 5 | C1-O2-C3-C4 41°; O2-C3-C4-F5 -73°; N7-C8-N9-H20 -78°; C8-C10-C11-C12 -60° | 2.21 |

CO[C@@]1(C(F)F)N[C@H](N)[C@@H]1C(C)=O:

| conformer | shape | energy above the lowest (kcal/mol) |
| --- | --- | --- |
| 1 | C1-O2-C3-C4 -174°; O2-C3-C4-F5 69°; N7-C8-N9-H20 -42°; C8-C10-C11-C12 56° | 0.00 |
| 2 | C1-O2-C3-C4 58°; O2-C3-C4-F5 41°; N7-C8-N9-H20 83°; C8-C10-C11-C12 108° | 0.46 |
| 3 | C1-O2-C3-C4 -62°; O2-C3-C4-F5 69°; N7-C8-N9-H20 -40°; C8-C10-C11-C12 121° | 1.43 |
| 4 | C1-O2-C3-C4 58°; O2-C3-C4-F5 41°; N7-C8-N9-H20 -61°; C8-C10-C11-C12 139°; hydrogen bond N9-H···O13 2.27 Å | 1.62 |
| 5 | C1-O2-C3-C4 -82°; O2-C3-C4-F5 69°; N7-C8-N9-H20 166°; C8-C10-C11-C12 65° | 2.10 |